# Calculated conformers (gas phase, atoms numbered as in the SMILES, hydrogens last, machine-learned potential, ±0.1 kcal/mol)

## N[C@H](O)[C@H]1CN[C@H]2CNCN(CCc3nnoc3O)[C@@H]12

| conformer | shape | relative energy (kcal/mol) |
| --- | --- | --- |
| 1 | H21-N1-C2-O3 162°; N1-C2-O3-H24 -70°; N1-C2-C4-C5 -57°; C10-N11-C12-C13 143°; N11-C12-C13-C14 70°; hydrogen bond N1-H···N6 2.18 Å; hydrogen bond O3-H···N11 1.79 Å; hydrogen bond N9-H···N1 2.21 Å; hydrogen bond O19-H···O3 1.65 Å | 0.00 |
| 2 | H21-N1-C2-O3 173°; N1-C2-O3-H24 -73°; N1-C2-C4-C5 -62°; C10-N11-C12-C13 -74°; N11-C12-C13-C14 88°; hydrogen bond O3-H···N11 2.01 Å; hydrogen bond O19-H···N9 1.66 Å | 3.07 |
| 3 | H21-N1-C2-O3 87°; N1-C2-O3-H24 30°; N1-C2-C4-C5 167°; C10-N11-C12-C13 55°; N11-C12-C13-C14 58°; N6 on C7 equatorial; C12 on N11 axial; C4 on C20 axial; hydrogen bond O19-H···N11 1.62 Å | 5.37 |
| 4 | H21-N1-C2-O3 -55°; N1-C2-O3-H24 -103°; N1-C2-C4-C5 76°; C10-N11-C12-C13 72°; N11-C12-C13-C14 173°; hydrogen bond O3-H···N6 1.95 Å | 10.52 |

## N[C@H](O)[C@H]1CN[C@@H]2CNCN(CCc3nnoc3O)[C@H]12

| conformer | shape | relative energy (kcal/mol) |
| --- | --- | --- |
| 1 | H21-N1-C2-O3 -55°; N1-C2-O3-H24 153°; N1-C2-C4-C5 -69°; C10-N11-C12-C13 -79°; N11-C12-C13-C14 -63°; N6 on C7 axial; C12 on N11 equatorial; C4 on C20 equatorial; hydrogen bond O19-H···N11 1.57 Å | 0.00 |
| 2 | H21-N1-C2-O3 10°; N1-C2-O3-H24 82°; N1-C2-C4-C5 -174°; C10-N11-C12-C13 -151°; N11-C12-C13-C14 -76°; N6 on C7 equatorial; C12 on N11 axial; C4 on C20 axial; hydrogen bond N1-H···N11 2.10 Å; hydrogen bond O19-H···N1 1.63 Å | 0.69 |
| 3 | H21-N1-C2-O3 -54°; N1-C2-O3-H24 -44°; N1-C2-C4-C5 69°; C10-N11-C12-C13 -62°; N11-C12-C13-C14 -61°; N6 on C7 equatorial; C12 on N11 axial; C4 on C20 axial; hydrogen bond O19-H···N11 1.63 Å | 1.85 |
| 4 | H21-N1-C2-O3 -71°; N1-C2-O3-H24 -48°; N1-C2-C4-C5 -73°; C10-N11-C12-C13 -57°; N11-C12-C13-C14 -62°; N6 on C7 equatorial; C12 on N11 axial; C4 on C20 axial; hydrogen bond O19-H···N11 1.65 Å | 2.39 |
| 5 | H21-N1-C2-O3 147°; N1-C2-O3-H24 -20°; N1-C2-C4-C5 53°; C10-N11-C12-C13 -154°; N11-C12-C13-C14 69°; N6 on C7 equatorial; C12 on N11 axial; C4 on C20 axial; hydrogen bond O19-H···O3 1.72 Å | 2.40 |

## CC(=O)N[C@]1(N)NCS[C@H](C(F)(F)F)[C@@H]1C(C)=O

| conformer | shape | relative energy (kcal/mol) |
| --- | --- | --- |
| 1 | C1-C2-N4-C5 -173°; C2-N4-C5-N6 66°; N4-C5-N6-H23 -48°; S9-C10-C11-F12 167°; C10-C15-C16-C17 93°; N4 on C5 axial; N6 on C5 equatorial; C11 on C10 axial; C16 on C15 equatorial; hydrogen bond N4-H···O18 1.98 Å; hydrogen bond N7-H···O3 2.13 Å | 0.00 |
| 2 | C1-C2-N4-C5 171°; C2-N4-C5-N6 -70°; N4-C5-N6-H23 -62°; S9-C10-C11-F12 61°; C10-C15-C16-C17 103°; N4 on C5 equatorial; N6 on C5 axial; C11 on C10 equatorial; C16 on C15 axial; hydrogen bond N7-H···O18 2.09 Å | 1.07 |
| 3 | C1-C2-N4-C5 -161°; C2-N4-C5-N6 -57°; N4-C5-N6-H23 55°; S9-C10-C11-F12 -64°; C10-C15-C16-C17 -53°; N4 on C5 equatorial; N6 on C5 axial; C11 on C10 equatorial; C16 on C15 axial; hydrogen bond N6-H···O3 2.11 Å | 1.22 |
| 4 | C1-C2-N4-C5 175°; C2-N4-C5-N6 65°; N4-C5-N6-H23 -169°; S9-C10-C11-F12 67°; C10-C15-C16-C17 118°; hydrogen bond N4-H···O18 1.94 Å; hydrogen bond N6-H···O3 2.22 Å | 2.81 |
| 5 | C1-C2-N4-C5 -162°; C2-N4-C5-N6 -60°; N4-C5-N6-H23 171°; S9-C10-C11-F12 58°; C10-C15-C16-C17 -57°; N4 on C5 equatorial; N6 on C5 axial; C11 on C10 equatorial; C16 on C15 axial; hydrogen bond N6-H···O3 2.04 Å | 4.26 |